Computed electron affinities of radicals (gas phase, 298.15 K, ±0.5 kcal/mol)

radical	anion	electron affinity (kcal/mol)
C=Cc1ccc([CH]C#N)o1	C=Cc1ccc([CH-]C#N)o1	45.0
[CH2]C(=O)Oc1ccc(C=C)o1	C=Cc1ccc(OC([CH2-])=O)o1	55.2